## Computed bond dissociation enthalpies (isolated molecules, 298.15 K, from a machine-learned potential, ±0.03 eV)

### CC(O)(O)c1ccc(C(F)(F)F)cc1

| bond | radicals formed | bond dissociation enthalpy (eV) |
| --- | --- | --- |
| C-F | CC(O)(O)c1ccc([C](F)F)cc1 + fluorine atom ([F]) | 5.172 |
| C-H | CC(O)(O)c1c[c]c(C(F)(F)F)cc1 + hydrogen atom ([H]) | 4.945 |
| C-H | CC(O)(O)c1[c]cc(C(F)(F)F)cc1 + hydrogen atom ([H]) | 4.934 |
| C-C | CC(O)(O)c1cc[c]cc1 + F[C](F)F | 4.804 |
| O-H | CC([O])(O)c1ccc(C(F)(F)F)cc1 + hydrogen atom ([H]) | 4.671 |
| C-H | [CH2]C(O)(O)c1ccc(C(F)(F)F)cc1 + hydrogen atom ([H]) | 4.481 |
| C-C | C[C](O)O + FC(F)(F)c1cc[c]cc1 | 4.376 |
| C-O | C[C](O)c1ccc(C(F)(F)F)cc1 + hydroxyl radical ([OH]) | 3.820 |
| C-C | methyl radical ([CH3]) + O[C](O)c1ccc(C(F)(F)F)cc1 | 3.395 |

### COc1ccc(C=CC=CN(C)C)cc1

| bond | radicals formed | bond dissociation enthalpy (eV) |
| --- | --- | --- |
| C-C | COc1cc[c]cc1 + [CH]=CC=CN(C)C | 5.158 |
| C-C | [CH]=Cc1ccc(OC)cc1 + [CH]=CN(C)C | 5.147 |
| C-H | COc1[c]cc(C=CC=CN(C)C)cc1 + hydrogen atom ([H]) | 4.872 |
| C-H | COc1c[c]c(C=CC=CN(C)C)cc1 + hydrogen atom ([H]) | 4.850 |
| C-H | COc1ccc(C=CC=[C]N(C)C)cc1 + hydrogen atom ([H]) | 4.617 |
| C-H | COc1ccc([C]=CC=CN(C)C)cc1 + hydrogen atom ([H]) | 4.578 |
| C-H | COc1ccc(C=[C]C=CN(C)C)cc1 + hydrogen atom ([H]) | 4.430 |
| C-O | methoxy radical (C[O]) + CN(C)C=CC=Cc1cc[c]cc1 | 4.415 |
| C-H | COc1ccc(C=C[C]=CN(C)C)cc1 + hydrogen atom ([H]) | 4.351 |
| C-N | [CH]=CC=Cc1ccc(OC)cc1 + C[N]C | 4.233 |
| C-H | [CH2]Oc1ccc(C=CC=CN(C)C)cc1 + hydrogen atom ([H]) | 4.221 |
| C-H | [CH2]N(C)C=CC=Cc1ccc(OC)cc1 + hydrogen atom ([H]) | 3.898 |
| C-N | C[N]C=CC=Cc1ccc(OC)cc1 + methyl radical ([CH3]) | 2.564 |
| C-O | methyl radical ([CH3]) + CN(C)C=CC=Cc1ccc([O])cc1 | 2.483 |

### N#Cc1ccc(C2CCC([SiH3])C2)cc1

| bond | radicals formed | bond dissociation enthalpy (eV) |
| --- | --- | --- |
| C-C | [C]#N + [SiH3]C1CCC(c2cc[c]cc2)C1 | 5.832 |
| C-H | N#Cc1[c]cc(C2CCC([SiH3])C2)cc1 + hydrogen atom ([H]) | 4.955 |
| C-H | N#Cc1c[c]c(C2CCC([SiH3])C2)cc1 + hydrogen atom ([H]) | 4.882 |
| C-C | N#Cc1cc[c]cc1 + [SiH3]C1C[CH]CC1 | 4.349 |
| C-H | N#Cc1ccc(C2[CH]CC([SiH3])C2)cc1 + hydrogen atom ([H]) | 4.174 |
| C-H | N#Cc1ccc(C2C[CH]C([SiH3])C2)cc1 + hydrogen atom ([H]) | 4.128 |
| C-H | N#Cc1ccc(C2[CH]C([SiH3])CC2)cc1 + hydrogen atom ([H]) | 4.123 |
| Si-H | N#Cc1ccc(C2CCC([SiH2])C2)cc1 + hydrogen atom ([H]) | 4.009 |
| C-H | N#Cc1ccc(C2CC[C]([SiH3])C2)cc1 + hydrogen atom ([H]) | 3.991 |
| C-H | N#Cc1ccc([C]2CCC([SiH3])C2)cc1 + hydrogen atom ([H]) | 3.562 |
| C-Si | N#Cc1ccc(C2C[CH]CC2)cc1 + [SiH3] | 3.504 |

### CC(=O)Nc1cnnc(F)c1OCC(C(C)(C)C#N)C(N)(O)NO

| bond | radicals formed | bond dissociation enthalpy (eV) |
| --- | --- | --- |
| C-F | CC(=O)Nc1cnn[c]c1OCC(C(C)(C)C#N)C(N)(O)NO + fluorine atom ([F]) | 5.381 |
| C-C | C[C](C)C(COc1c(NC(C)=O)cnnc1F)C(N)(O)NO + [C]#N | 4.985 |
| C-N | CC([NH])=O + CC(C)(C#N)C(COc1[c]cnnc1F)C(N)(O)NO | 4.766 |
| O-H | CC(=O)Nc1cnnc(F)c1OCC(C(C)(C)C#N)C(N)([O])NO + hydrogen atom ([H]) | 4.698 |
| C-H | CC(=O)Nc1[c]nnc(F)c1OCC(C(C)(C)C#N)C(N)(O)NO + hydrogen atom ([H]) | 4.666 |
| N-H | CC(=O)[N]c1cnnc(F)c1OCC(C(C)(C)C#N)C(N)(O)NO + hydrogen atom ([H]) | 4.555 |
| N-H | CC(=O)Nc1cnnc(F)c1OCC(C(C)(C)C#N)C([NH])(O)NO + hydrogen atom ([H]) | 4.533 |
| C-O | CC(=O)Nc1[c]c(F)nnc1 + CC(C)(C#N)C(C[O])C(N)(O)NO | 4.518 |
| C-H | [CH2]C(C)(C#N)C(COc1c(NC(C)=O)cnnc1F)C(N)(O)NO + hydrogen atom ([H]) | 4.448 |
| C-H | CC(=O)Nc1cnnc(F)c1OC[C](C(C)(C)C#N)C(N)(O)NO + hydrogen atom ([H]) | 4.315 |
| C-H | [CH2]C(=O)Nc1cnnc(F)c1OCC(C(C)(C)C#N)C(N)(O)NO + hydrogen atom ([H]) | 4.275 |
| C-H | CC(=O)Nc1cnnc(F)c1O[CH]C(C(C)(C)C#N)C(N)(O)NO + hydrogen atom ([H]) | 4.224 |
| C-O | CC(=O)Nc1cnnc(F)c1OCC([C](N)NO)C(C)(C)C#N + hydroxyl radical ([OH]) | 4.033 |
| C-C | methyl radical ([CH3]) + CC(C)(C#N)C(COc1c(N[C]=O)cnnc1F)C(N)(O)NO | 3.933 |
| C-C | [CH2]Oc1c(NC(C)=O)cnnc1F + CC(C)(C#N)[CH]C(N)(O)NO | 3.904 |
| C-N | acetyl radical (C[C]=O) + CC(C)(C#N)C(COc1c([NH])cnnc1F)C(N)(O)NO | 3.838 |
| N-H | CC(=O)Nc1cnnc(F)c1OCC(C(C)(C)C#N)C(N)(O)[N]O + hydrogen atom ([H]) | 3.724 |
| C-N | CC(=O)Nc1cnnc(F)c1OCC([C](O)NO)C(C)(C)C#N + amino radical ([NH2]) | 3.722 |
| C-C | CC(=O)Nc1cnnc(F)c1OC[CH]C(C)(C)C#N + N[C](O)NO | 3.578 |
| O-H | CC(=O)Nc1cnnc(F)c1OCC(C(C)(C)C#N)C(N)(O)N[O] + hydrogen atom ([H]) | 3.278 |
| C-C | C[C](C#N)C(COc1c(NC(C)=O)cnnc1F)C(N)(O)NO + methyl radical ([CH3]) | 3.255 |
| C-C | CC(=O)Nc1cnnc(F)c1OC[CH]C(N)(O)NO + C[C](C)C#N | 3.244 |
| C-N | CC(=O)Nc1cnnc(F)c1OCC([C](N)O)C(C)(C)C#N + [NH]O | 2.944 |
| C-O | CC(=O)Nc1cnnc(F)c1[O] + [CH2]C(C(C)(C)C#N)C(N)(O)NO | 2.834 |
| N-O | CC(=O)Nc1cnnc(F)c1OCC(C([NH])(N)O)C(C)(C)C#N + hydroxyl radical ([OH]) | 2.831 |

### CC(=O)OCC(=O)N(C)CC(F)(F)F

| bond | radicals formed | bond dissociation enthalpy (eV) |
| --- | --- | --- |
| C-F | CC(=O)OCC(=O)N(C)C[C](F)F + fluorine atom ([F]) | 5.521 |
| C-O | acetyl radical (C[C]=O) + CN(CC(F)(F)F)C(=O)C[O] | 4.315 |
| C-H | [CH2]C(=O)OCC(=O)N(C)CC(F)(F)F + hydrogen atom ([H]) | 4.295 |
| C-H | CC(=O)OCC(=O)N(C)[CH]C(F)(F)F + hydrogen atom ([H]) | 4.190 |
| C-C | methyl radical ([CH3]) + CN(CC(F)(F)F)C(=O)CO[C]=O | 4.187 |
| C-H | CC(=O)O[CH]C(=O)N(C)CC(F)(F)F + hydrogen atom ([H]) | 4.096 |
| C-H | [CH2]N(CC(F)(F)F)C(=O)COC(C)=O + hydrogen atom ([H]) | 4.062 |
| C-C | [CH2]N(C)C(=O)COC(C)=O + F[C](F)F | 3.934 |
| C-N | CC(=O)OC[C]=O + C[N]CC(F)(F)F | 3.932 |
| C-N | C[N]C(=O)COC(C)=O + [CH2]C(F)(F)F | 3.878 |
| C-N | CC(=O)OCC(=O)[N]CC(F)(F)F + methyl radical ([CH3]) | 3.864 |
| C-C | [CH2]OC(C)=O + CN([C]=O)CC(F)(F)F | 3.642 |
| C-O | CC([O])=O + [CH2]C(=O)N(C)CC(F)(F)F | 3.613 |

### O=C1OCC(c2ccncc2)C1OC(F)(F)F

| bond | radicals formed | bond dissociation enthalpy (eV) |
| --- | --- | --- |
| C-F | O=C1OCC(c2ccncc2)C1O[C](F)F + fluorine atom ([F]) | 5.530 |
| C-H | O=C1OCC(c2[c]cncc2)C1OC(F)(F)F + hydrogen atom ([H]) | 4.876 |
| C-H | O=C1OCC(c2c[c]ncc2)C1OC(F)(F)F + hydrogen atom ([H]) | 4.671 |
| C-O | [O]C1C(=O)OCC1c1ccncc1 + F[C](F)F | 4.429 |
| C-C | O=C1OC[CH]C1OC(F)(F)F + [c]1ccncc1 | 4.396 |
| C-H | O=C1O[CH]C(c2ccncc2)C1OC(F)(F)F + hydrogen atom ([H]) | 4.230 |
| C-H | O=C1OCC(c2ccncc2)[C]1OC(F)(F)F + hydrogen atom ([H]) | 4.053 |
| C-O | O=C1[CH]C(c2ccncc2)CO1 + [O]C(F)(F)F | 3.868 |
| C-H | O=C1OC[C](c2ccncc2)C1OC(F)(F)F + hydrogen atom ([H]) | 3.853 |

### CC(=O)Nc1ccc2ccc(CO)nc2c1

| bond | radicals formed | bond dissociation enthalpy (eV) |
| --- | --- | --- |
| C-H | CC(=O)Nc1[c]c2nc(CO)ccc2cc1 + hydrogen atom ([H]) | 5.003 |
| C-H | CC(=O)Nc1ccc2c[c]c(CO)nc2c1 + hydrogen atom ([H]) | 4.927 |
| C-H | CC(=O)Nc1[c]cc2ccc(CO)nc2c1 + hydrogen atom ([H]) | 4.919 |
| C-H | CC(=O)Nc1c[c]c2ccc(CO)nc2c1 + hydrogen atom ([H]) | 4.901 |
| C-H | CC(=O)Nc1ccc2[c]cc(CO)nc2c1 + hydrogen atom ([H]) | 4.886 |
| C-N | CC([NH])=O + OCc1ccc2cc[c]cc2n1 | 4.780 |
| O-H | CC(=O)Nc1ccc2ccc(C[O])nc2c1 + hydrogen atom ([H]) | 4.657 |
| C-H | [CH2]C(=O)Nc1ccc2ccc(CO)nc2c1 + hydrogen atom ([H]) | 4.246 |
| C-C | CC(=O)Nc1ccc2cc[c]nc2c1 + [CH2]O | 4.229 |
| N-H | CC(=O)[N]c1ccc2ccc(CO)nc2c1 + hydrogen atom ([H]) | 4.190 |
| C-C | methyl radical ([CH3]) + O=[C]Nc1ccc2ccc(CO)nc2c1 | 3.825 |
| C-O | [CH2]c1ccc2ccc(NC(C)=O)cc2n1 + hydroxyl radical ([OH]) | 3.687 |
| C-N | acetyl radical (C[C]=O) + [NH]c1ccc2ccc(CO)nc2c1 | 3.592 |
| C-H | CC(=O)Nc1ccc2ccc([CH]O)nc2c1 + hydrogen atom ([H]) | 3.428 |

### CC(C)(N)CC=O

| bond | radicals formed | bond dissociation enthalpy (eV) |
| --- | --- | --- |
| C-H | [CH2]C(C)(N)CC=O + hydrogen atom ([H]) | 4.412 |
| N-H | CC(C)([NH])CC=O + hydrogen atom ([H]) | 4.409 |
| C-H | CC(C)(N)[CH]C=O + hydrogen atom ([H]) | 3.981 |
| C-H | CC(C)(N)C[C]=O + hydrogen atom ([H]) | 3.863 |
| C-N | C[C](C)CC=O + amino radical ([NH2]) | 3.727 |
| C-C | [CH2]C(C)(C)N + formyl radical ([CH]=O) | 3.645 |
| C-C | methyl radical ([CH3]) + C[C](N)CC=O | 3.539 |
| C-C | C[C](C)N + [CH2]C=O | 3.281 |